A distorted molecule, calculated positions (Å) and forces (eV/Å, ±0.009). Atoms in the order of the SMILES, hydrogens last

# CC(=O)NC(=O)C(=O)CF

Energy above the relaxed shape: 3.991 eV

16
positions, forces
C 1.329 -0.446 -2.212 -7.261 -6.312 -8.453
C 0.140 -1.317 -1.611 6.910 2.894 -5.130
O -0.216 -2.219 -2.287 -2.259 -2.374 0.135
N -0.278 -0.822 -0.505 -5.120 -2.389 4.345
C 0.031 0.241 0.345 -10.238 -9.832 0.154
O 0.815 0.958 0.135 10.645 10.170 -1.781
C -0.938 0.287 1.519 0.176 -2.951 0.613
O -1.643 -0.668 1.841 0.760 1.930 -0.832
C -0.534 1.415 2.358 -6.759 -0.493 1.931
F -1.402 1.317 3.521 1.384 0.584 -1.210
H 2.035 -0.317 -1.665 8.580 1.139 6.603
H 0.901 0.462 -2.371 -1.017 2.671 -1.205
H 1.669 -1.085 -3.294 -1.040 2.303 3.298
H -1.050 -1.468 -0.215 0.532 1.215 0.621
H 0.392 1.256 2.657 4.358 -0.040 1.294
H -0.794 2.303 1.862 0.348 1.485 -0.383